## Computed electron affinities of radicals (isolated molecules, 298.15 K, ±0.5 kcal/mol)

{"radical": "COC(=O)[C](N)Br", "anion": "COC(=O)[C-](N)Br", "electron_affinity_kcal_per_mol": 32.2}
{"radical": "CS(=O)(=O)[CH]C(N)CO", "anion": "CS(=O)(=O)[CH-]C(N)CO", "electron_affinity_kcal_per_mol": 56.7}
{"radical": "CS(=O)(=O)CC([NH])CO", "anion": "CS(=O)(=O)CC([NH-])CO", "electron_affinity_kcal_per_mol": 43.9}
{"radical": "CS(=O)(=O)CC(N)C[O]", "anion": "CS(=O)(=O)CC(N)C[O-]", "electron_affinity_kcal_per_mol": 64.8}
{"radical": "[C]#CC=[N+]=[N-]", "anion": "[C-]#CC=[N+]=[N-]", "electron_affinity_kcal_per_mol": 61.1}
{"radical": "CC#CC([NH])=O", "anion": "CC#CC([NH-])=O", "electron_affinity_kcal_per_mol": 69.3}
{"radical": "COc1cccc([S])c1", "anion": "COc1cccc([S-])c1", "electron_affinity_kcal_per_mol": 54.7}